## Bond lengths and angles, calculated (isolated molecules, atoms numbered as in the SMILES, hydrogens last)

### O=C(CB(O)O)/N=C/C(F)(F)F

bond: length (Å)
O1=C2: 1.212
C2-C3: 1.495
C3-B4: 1.591
B4-O5: 1.358
B4-O6: 1.353
C2-N7: 1.412
N7=C8: 1.260
C8-C9: 1.510
C9-F10: 1.338
C9-F11: 1.319
C9-F12: 1.336

angle: value (degrees)
O1-C2-C3: 124.4
O1-C2-N7: 120.6
C3-C2-N7: 114.9
C2-C3-B4: 113.4
C3-B4-O5: 117.0
C3-B4-O6: 122.5
O5-B4-O6: 120.5
C2-N7-C8: 118.7
N7-C8-C9: 120.2
C8-C9-F10: 109.5
C8-C9-F11: 113.0
C8-C9-F12: 109.6
F10-C9-F11: 108.5
F10-C9-F12: 107.5

### O=C(CB(O)O)/N=C\C(F)(F)F

bond: length (Å)
O1=C2: 1.212
C2-C3: 1.498
C3-B4: 1.589
B4-O5: 1.352
B4-O6: 1.360
C2-N7: 1.407
N7=C8: 1.259
C8-C9: 1.518
C9-F10: 1.331
C9-F11: 1.334
C9-F12: 1.330

angle: value (degrees)
O1-C2-C3: 124.7
O1-C2-N7: 119.6
C3-C2-N7: 115.3
C2-C3-B4: 114.0
C3-B4-O5: 122.9
C3-B4-O6: 116.7
O5-B4-O6: 120.4
C2-N7-C8: 125.1
N7-C8-C9: 126.0
C8-C9-F10: 110.7
C8-C9-F11: 109.3
C8-C9-F12: 112.4
F10-C9-F11: 107.9
F10-C9-F12: 108.4

### O=C(CB(O)O)/N=C/C1CCC1

bond: length (Å)
O1=C2: 1.207
C2-C3: 1.495
C3-B4: 1.592
B4-O5: 1.360
B4-O6: 1.356
C2-N7: 1.435
N7=C8: 1.274
C8-C9: 1.481
C9-C10: 1.556
C10-C11: 1.545
C11-C12: 1.545
C12-C9: 1.539

angle: value (degrees)
O1-C2-C3: 125.3
O1-C2-N7: 121.8
C3-C2-N7: 112.8
C2-C3-B4: 113.8
C3-B4-O5: 117.4
C3-B4-O6: 122.6
O5-B4-O6: 120.0
C2-N7-C8: 116.2
N7-C8-C9: 122.5
C8-C9-C10: 116.7
C8-C9-C12: 120.1
C10-C9-C12: 88.5
C9-C10-C11: 87.6
C10-C11-C12: 88.7

### O=C(CB(O)O)/N=C\C1CCC1

bond: length (Å)
O1=C2: 1.220
C2-C3: 1.502
C3-B4: 1.586
B4-O5: 1.354
B4-O6: 1.362
C2-N7: 1.393
N7=C8: 1.270
C8-C9: 1.493
C9-C10: 1.548
C10-C11: 1.544
C11-C12: 1.544
C12-C9: 1.547

angle: value (degrees)
O1-C2-C3: 122.9
O1-C2-N7: 121.1
C3-C2-N7: 115.7
C2-C3-B4: 113.5
C3-B4-O5: 122.2
C3-B4-O6: 117.6
O5-B4-O6: 120.2
C2-N7-C8: 122.5
N7-C8-C9: 127.4
C8-C9-C10: 117.4
C8-C9-C12: 120.9
C10-C9-C12: 88.5
C9-C10-C11: 87.9
C10-C11-C12: 88.7

### O=C(CB(O)O)/N=C\CO

bond: length (Å)
O1=C2: 1.223
C2-C3: 1.498
C3-B4: 1.587
B4-O5: 1.360
B4-O6: 1.356
C2-N7: 1.391
N7=C8: 1.264
C8-C9: 1.506
C9-O10: 1.403

angle: value (degrees)
O1-C2-C3: 123.1
O1-C2-N7: 120.7
C3-C2-N7: 115.8
C2-C3-B4: 112.4
C3-B4-O5: 117.8
C3-B4-O6: 122.0
O5-B4-O6: 120.2
C2-N7-C8: 124.8
N7-C8-C9: 127.1
C8-C9-O10: 114.3

### O=C(CBr)/N=C/C(F)(F)F

bond: length (Å)
O1=C2: 1.203
C2-C3: 1.505
C3-Br4: 1.942
C2-N5: 1.411
N5=C6: 1.261
C6-C7: 1.510
C7-F8: 1.320
C7-F9: 1.336
C7-F10: 1.336

angle: value (degrees)
O1-C2-C3: 123.4
O1-C2-N5: 122.6
C3-C2-N5: 113.9
C2-C3-Br4: 108.5
C2-N5-C6: 118.4
N5-C6-C7: 120.2
C6-C7-F8: 113.0
C6-C7-F9: 109.4
C6-C7-F10: 109.6
F8-C7-F9: 108.6
F8-C7-F10: 108.5
F9-C7-F10: 107.6